Distorted molecules: calculated positions (Å) and forces (eV/Å, ±0.009); atoms in the order of the SMILES, hydrogens last

## C#C/C=C/C=C\C=C/CO

Energy above the relaxed shape: 6.366 eV

20
positions, forces
C 4.347 -2.002 -2.521 -3.145 0.704 1.778
C 3.420 -1.822 -1.665 3.981 -1.309 -3.270
C 2.584 -1.793 -0.539 -2.249 3.061 0.757
C 1.506 -0.810 -0.545 4.507 -9.582 11.407
C 0.698 -0.725 0.818 16.843 -11.156 -6.455
C -0.174 -0.012 0.884 -19.905 13.225 2.957
C -0.870 0.830 -0.177 -1.603 1.813 4.586
C -1.887 1.789 0.071 2.334 -4.037 -0.478
C -2.849 1.733 1.390 2.201 0.526 -7.182
O -4.065 1.622 0.784 -3.247 -6.680 -0.668
H 4.869 -2.068 -3.482 -0.358 0.059 1.091
H 2.952 -2.350 0.393 -1.059 0.867 -1.449
H 1.309 -0.284 -1.263 -2.016 5.524 -7.840
H 1.009 -1.351 1.564 0.964 -1.468 1.605
H -0.824 -0.073 1.842 1.114 0.443 -1.276
H -0.330 0.874 -1.030 1.092 0.214 -2.985
H -2.158 2.253 -0.915 -0.440 0.229 1.626
H -2.808 2.702 1.536 0.148 4.790 2.359
H -2.420 1.160 2.103 0.409 -2.223 2.312
H -4.188 0.508 0.498 0.432 5.002 1.126

## C=C(C)[C@H](C#N)CCC#N

Energy above the relaxed shape: 0.288 eV

20
positions, forces
C -1.087 -2.240 -0.326 -0.149 0.010 0.149
C -0.812 -1.156 0.400 0.954 0.380 -0.587
C -1.578 -0.637 1.534 -3.498 -3.310 0.744
C 0.392 -0.307 0.051 0.264 -0.087 -0.287
C 1.290 -0.173 1.207 -0.003 -0.009 -0.006
N 1.978 -0.019 2.124 0.004 -0.003 -0.009
C -0.006 1.094 -0.441 -0.011 -0.019 -0.020
C 1.192 1.917 -0.917 0.002 0.040 0.000
C 1.862 1.278 -2.050 0.024 -0.036 -0.048
N 2.358 0.729 -2.939 -0.025 0.029 0.042
H -1.954 -2.848 -0.108 -0.002 0.006 0.007
H -0.455 -2.545 -1.149 0.001 0.036 0.033
H -2.446 -1.429 1.754 1.684 1.596 -0.395
H -1.053 -0.598 2.456 0.785 0.331 0.639
H -2.122 0.257 1.354 -0.097 1.019 -0.250
H 0.954 -0.808 -0.740 0.052 0.039 -0.017
H -0.720 0.970 -1.256 0.007 0.007 0.005
H -0.501 1.639 0.361 0.004 0.002 -0.009
H 0.870 2.911 -1.223 0.004 -0.028 0.010
H 1.916 2.039 -0.111 -0.001 -0.001 -0.001